Enthalpies of homolysis (computed, gas phase, 298.15 K, ±0.5 kcal/mol):

C#CC1CCC1C(N)=O:

bond: radicals formed | enthalpy of homolysis (kcal/mol)
C-H: C#C[C]1CCC1C(N)=O + [H] (hydrogen atom) | 88.2
C-C: C#CC1[CH]CC1 + N[C]=O | 89.9
C-H: C#CC1CC[C]1C(N)=O + [H] (hydrogen atom) | 94.5
C-N: C#CC1CCC1[C]=O + [NH2] (amino radical) | 99.2
C-H: C#CC1C[CH]C1C(N)=O + [H] (hydrogen atom) | 101.4
C-H: C#CC1[CH]CC1C(N)=O + [H] (hydrogen atom) | 101.6
N-H: C#CC1CCC1C([NH])=O + [H] (hydrogen atom) | 112.6
C-C: [C]#C + NC(=O)C1[CH]CC1 | 127.1
C-H: [C]#CC1CCC1C(N)=O + [H] (hydrogen atom) | 132.6

CC(C)(C)CC(C)(C)C(=O)O:

C-C: [CH2]C(C)(C)C + C[C](C)C(=O)O | 75.5
C-C: C[C](CC(C)(C)C)C(=O)O + [CH3] (methyl radical) | 75.9
C-C: [CH3] (methyl radical) + C[C](C)CC(C)(C)C(=O)O | 83.2
C-C: C[C](C)C (tert-butyl radical) + [CH2]C(C)(C)C(=O)O | 83.2
C-C: C[C](C)CC(C)(C)C + O=[C]O | 86.0
C-H: CC(C)(C)[CH]C(C)(C)C(=O)O + [H] (hydrogen atom) | 98.4
C-H: [CH2]C(C)(C)CC(C)(C)C(=O)O + [H] (hydrogen atom) | 100.8
C-H: [CH2]C(C)(CC(C)(C)C)C(=O)O + [H] (hydrogen atom) | 102.4
C-O: CC(C)(C)CC(C)(C)[C]=O + [OH] (hydroxyl radical) | 108.1
O-H: CC(C)(C)CC(C)(C)C([O])=O + [H] (hydrogen atom) | 108.2